# Calculated geometry and vibrations of C#C[C@H]1CCSCS1, C6H8S2 (gas phase, Å, at the energy minimum)

Vibrational wavenumbers, cm⁻¹: 84, 139, 207, 227, 297, 319, 330, 430, 480, 592, 646, 652, 674, 697, 704, 776, 802, 886, 922, 946, 1043, 1089, 1137, 1194, 1203, 1234, 1278, 1303, 1336, 1384, 1434, 1469, 1473, 2166, 3036, 3054, 3058, 3073, 3101, 3116, 3133, 3460
Zero-point energy: 327 kJ/mol
Entropy at 298.15 K (vibrations below 60 cm^-1 counted as 60): 374.7 J/(mol K)
Rotational constants (GHz): 2.013, 1.297, 1.075

16
C#C[C@H]1CCSCS1
C 1.2171 1.2856 -0.9071
H 1.9298 2.0319 -1.2510
C -1.5968 0.5085 0.2714
H -0.1741 -1.2874 -1.1091
C -2.5562 0.5765 -0.4561
S 0.7689 1.7455 0.7757
H -3.4103 0.6487 -1.0826
H -0.4946 -1.7321 1.3211
C -0.4073 0.3932 1.1112
H -0.6919 0.5578 2.1507
C 0.2391 -0.9932 0.9902
H 0.3315 1.3253 -1.5412
C 0.6727 -1.3457 -0.4247
H 1.0960 -1.0316 1.6621
H 1.0565 -2.3641 -0.4537
S 2.0196 -0.3190 -1.0569